## Bond strengths, computed (isolated molecules, 298.15 K, from a machine-learned potential, ±2 kJ/mol)

### NCC1CCCC(N)O1

| bond | radicals formed | bond dissociation enthalpy (kJ/mol) |
| --- | --- | --- |
| C-C | [CH2]N + NC1CCC[CH]O1 | 341.7 |
| C-N | [NH2] (amino radical) + [CH2]C1CCCC(N)O1 | 365.8 |
| C-N | NCC1CCC[CH]O1 + [NH2] (amino radical) | 378.0 |
| C-H | N[CH]C1CCCC(N)O1 + [H] (hydrogen atom) | 385.9 |
| C-H | NCC1CCC[C](N)O1 + [H] (hydrogen atom) | 394.7 |
| C-H | NC[C]1CCCC(N)O1 + [H] (hydrogen atom) | 399.8 |
| C-H | NCC1C[CH]CC(N)O1 + [H] (hydrogen atom) | 413.6 |
| N-H | [NH]CC1CCCC(N)O1 + [H] (hydrogen atom) | 420.1 |
| C-H | NCC1[CH]CCC(N)O1 + [H] (hydrogen atom) | 420.9 |
| C-H | NCC1CC[CH]C(N)O1 + [H] (hydrogen atom) | 421.6 |
| N-H | [NH]C1CCCC(CN)O1 + [H] (hydrogen atom) | 429.6 |

### NCC1CCCC(O)O1

| bond | radicals formed | bond dissociation enthalpy (kJ/mol) |
| --- | --- | --- |
| C-C | [CH2]N + OC1CCC[CH]O1 | 344.6 |
| C-N | [NH2] (amino radical) + [CH2]C1CCCC(O)O1 | 365.8 |
| C-H | N[CH]C1CCCC(O)O1 + [H] (hydrogen atom) | 387.9 |
| C-H | NCC1CCC[C](O)O1 + [H] (hydrogen atom) | 395.2 |
| C-H | NC[C]1CCCC(O)O1 + [H] (hydrogen atom) | 403.1 |
| C-H | NCC1C[CH]CC(O)O1 + [H] (hydrogen atom) | 416.9 |
| C-O | NCC1CCC[CH]O1 + [OH] (hydroxyl radical) | 417.1 |
| N-H | [NH]CC1CCCC(O)O1 + [H] (hydrogen atom) | 420.1 |
| C-H | NCC1[CH]CCC(O)O1 + [H] (hydrogen atom) | 420.4 |
| C-H | NCC1CC[CH]C(O)O1 + [H] (hydrogen atom) | 423.8 |
| O-H | NCC1CCCC([O])O1 + [H] (hydrogen atom) | 443.3 |